**Acidities of O=C1CC(S)CCN1S (calculated, gas phase, 298.15 K, from a machine-learned potential, ±2 kJ/mol)**

| ion formed | atom | deprotonation enthalpy (kJ/mol) |
| --- | --- | --- |
| O=C1CC(S)CCN1[S-] | S | 1418.3 |
| O=C1CC([S-])CCN1S | S | 1426.7 |